**Computed reaction enthalpies from bond strengths (isolated molecules, 298.15 K, bond dissociation enthalpies in kJ/mol, ±2 kJ/mol)**

CC=C(O)CCC + O (water) → CCCC(O)=CO + C (methane)
Broken: C-C in CC=C(O)CCC 427.3, O-H in O (water) 496.4
Formed: C-O in CCCC(O)=CO 455.4, C-H in C (methane) 438.0
ΔH = 923.7 - 893.4 = 30.3 kJ/mol

NC1NC(=O)C1CCl + F (hydrogen fluoride) → O=C1NC(F)C1CCl + N (ammonia)
Broken: C-N in NC1NC(=O)C1CCl 377.1, F-H in F (hydrogen fluoride) 570.3
Formed: C-F in O=C1NC(F)C1CCl 487.7, N-H in N (ammonia) 448.6
ΔH = 947.4 - 936.3 = 11.1 kJ/mol